# Vibrations, calculated (gas phase, harmonic)

## FC(F)(F)[C@@H]1CO[C@@H](Br)C1, C5H6BrF3O

Frequencies (harmonic, cm-1): 37, 72, 112, 149, 237, 305, 326, 370, 418, 520, 558, 581, 643, 712, 784, 830, 946, 961, 974, 989, 1044, 1101, 1146, 1164, 1207, 1217, 1240, 1268, 1307, 1317, 1326, 1339, 1409, 1431, 1491, 1522, 3074, 3081, 3114, 3150, 3165, 3178
Zero-point energy: 71.2 kcal/mol
Entropy at 298.15 K (vibrations below 60 cm^-1 counted as 60): 408.7 J/(mol K)
Rotational constants (GHz): 2.286, 0.441, 0.426

## FC(F)(F)[C@@H]1CO[C@H](Br)C1, C5H6BrF3O

Frequencies (harmonic, cm-1): 35, 58, 146, 181, 242, 285, 341, 359, 409, 510, 571, 580, 629, 701, 779, 821, 937, 970, 973, 1007, 1067, 1107, 1127, 1164, 1211, 1214, 1253, 1266, 1307, 1314, 1330, 1352, 1395, 1438, 1496, 1522, 3059, 3090, 3108, 3156, 3162, 3173
Zero-point energy: 71.3 kcal/mol
Entropy at 298.15 K (vibrations below 60 cm^-1 counted as 60): 406.3 J/(mol K)
Rotational constants (GHz): 1.770, 0.556, 0.506

## FC(F)(F)[C@@H]1CO[C@H](C2CC2)C1, C8H11F3O

Frequencies (harmonic, cm-1): 32, 64, 70, 137, 175, 202, 250, 281, 341, 394, 441, 467, 522, 581, 602, 656, 744, 780, 804, 836, 867, 915, 937, 962, 977, 1004, 1040, 1054, 1076, 1080, 1090, 1127, 1137, 1168, 1200, 1202, 1211, 1224, 1235, 1268, 1294, 1301, 1313, 1340, 1358, 1395, 1429, 1465, 1476, 1497, 1520, 1526, 2953, 3017, 3077, 3102, 3129, 3139, 3146, 3152, 3170, 3234, 3247
Zero-point energy: 116.4 kcal/mol
Entropy at 298.15 K (vibrations below 60 cm^-1 counted as 60): 435.6 J/(mol K)
Rotational constants (GHz): 2.285, 0.480, 0.447

## FC(F)(F)[C@@H]1CO[C@@H](Cc2ccccc2)C1, C12H13F3O

Frequencies (harmonic, cm-1): 25, 40, 58, 82, 105, 133, 150, 228, 263, 303, 336, 374, 414, 421, 447, 490, 499, 577, 586, 622, 629, 709, 713, 729, 763, 809, 848, 863, 870, 902, 925, 953, 973, 989, 1002, 1007, 1019, 1050, 1060, 1082, 1099, 1115, 1142, 1164, 1173, 1200, 1205, 1213, 1219, 1235, 1276, 1302, 1307, 1322, 1335, 1337, 1356, 1366, 1391, 1407, 1443, 1482, 1488, 1501, 1532, 1533, 1631, 1654, 3022, 3033, 3048, 3077, 3091, 3096, 3121, 3137, 3166, 3182, 3191, 3199, 3209
Zero-point energy: 145.9 kcal/mol
Entropy at 298.15 K (vibrations below 60 cm^-1 counted as 60): 491.2 J/(mol K)
Rotational constants (GHz): 0.802, 0.383, 0.327

## FC(F)(F)[C@@H]1CO[C@@H](S)C1, C5H7F3OS

Frequencies (harmonic, cm-1): 34, 77, 128, 170, 245, 256, 297, 364, 390, 422, 523, 580, 623, 675, 718, 778, 815, 866, 954, 959, 979, 998, 1054, 1102, 1130, 1168, 1207, 1218, 1255, 1282, 1310, 1312, 1326, 1339, 1404, 1429, 1498, 1521, 2710, 3069, 3085, 3109, 3137, 3140, 3146
Zero-point energy: 76.9 kcal/mol
Entropy at 298.15 K (vibrations below 60 cm^-1 counted as 60): 405.5 J/(mol K)
Rotational constants (GHz): 2.508, 0.644, 0.613

## F[C@@H]1C[C@@H](C2CC2)CO1, C7H11FO

Frequencies (harmonic, cm-1): 76, 79, 122, 168, 281, 338, 425, 450, 501, 612, 783, 797, 834, 866, 880, 917, 937, 951, 962, 1005, 1008, 1051, 1078, 1093, 1129, 1138, 1160, 1185, 1203, 1214, 1225, 1264, 1300, 1323, 1349, 1360, 1385, 1410, 1450, 1474, 1486, 1520, 1531, 3048, 3052, 3062, 3112, 3130, 3142, 3143, 3145, 3150, 3230, 3243
Zero-point energy: 108.3 kcal/mol
Entropy at 298.15 K (vibrations below 60 cm^-1 counted as 60): 380.0 J/(mol K)
Rotational constants (GHz): 3.670, 0.969, 0.878